**Enthalpies of homolysis (calculated, isolated molecules, 298.15 K, from a machine-learned potential, ±2 kJ/mol)**

CS(=O)C1CNC1=O:

bond,radicals formed,enthalpy of homolysis (kJ/mol)
C-S,methyl radical ([CH3]) + O=[S]C1CNC1=O,233
C-S,C[S]=O + O=C1[CH]CN1,229
C-H,[CH2]S(=O)C1CNC1=O + hydrogen atom ([H]),426
C-H,CS(=O)[C]1CNC1=O + hydrogen atom ([H]),417
C-H,CS(=O)C1[CH]NC1=O + hydrogen atom ([H]),412
N-H,CS(=O)C1C[N]C1=O + hydrogen atom ([H]),454

CS(=O)C1NC(=O)C1CCl:

bond,radicals formed,enthalpy of homolysis (kJ/mol)
C-S,methyl radical ([CH3]) + O=[S]C1NC(=O)C1CCl,234
C-S,C[S]=O + O=C1N[CH]C1CCl,221
C-C,CS(=O)C1[CH]C(=O)N1 + [CH2]Cl,374
C-Cl,[CH2]C1C(=O)NC1S(C)=O + chlorine atom ([Cl]),352
C-H,[CH2]S(=O)C1NC(=O)C1CCl + hydrogen atom ([H]),426
C-H,CS(=O)[C]1NC(=O)C1CCl + hydrogen atom ([H]),404
N-H,CS(=O)C1[N]C(=O)C1CCl + hydrogen atom ([H]),451
C-H,CS(=O)C1NC(=O)[C]1CCl + hydrogen atom ([H]),414
C-H,CS(=O)C1NC(=O)C1[CH]Cl + hydrogen atom ([H]),411

CS(=O)C1NC(=O)C1OC(F)(F)F:

bond,radicals formed,enthalpy of homolysis (kJ/mol)
C-S,methyl radical ([CH3]) + O=[S]C1NC(=O)C1OC(F)(F)F,232
C-S,C[S]=O + O=C1N[CH]C1OC(F)(F)F,215
C-O,CS(=O)C1[CH]C(=O)N1 + [O]C(F)(F)F,394
C-O,CS(=O)C1NC(=O)C1[O] + F[C](F)F,409
C-F,CS(=O)C1NC(=O)C1O[C](F)F + fluorine atom ([F]),538
C-H,[CH2]S(=O)C1NC(=O)C1OC(F)(F)F + hydrogen atom ([H]),424
C-H,CS(=O)[C]1NC(=O)C1OC(F)(F)F + hydrogen atom ([H]),402
N-H,CS(=O)C1[N]C(=O)C1OC(F)(F)F + hydrogen atom ([H]),452
C-H,CS(=O)C1NC(=O)[C]1OC(F)(F)F + hydrogen atom ([H]),410